Conformers (calculated, isolated molecules, atoms numbered as in the SMILES, hydrogens last, from a machine-learned potential, ±0.004 eV):

COC(=O)c1cocc1C(C)C:

conformer,shape,energy above the lowest (eV)
1,C1-O2-C3-O4 0°; O2-C3-C5-C6 1°; C8-C9-C10-C11 -106°,0.000
2,C1-O2-C3-O4 0°; O2-C3-C5-C6 0°; C8-C9-C10-C11 -117°,0.037
3,C1-O2-C3-O4 -1°; O2-C3-C5-C6 175°; C8-C9-C10-C11 106°,0.041
4,C1-O2-C3-O4 0°; O2-C3-C5-C6 0°; C8-C9-C10-C11 -62°,0.075

N#Cc1cc(Cl)nc(CN)n1:

conformer,shape,energy above the lowest (eV)
1,N7-C8-C9-N10 -178°; C8-C9-N10-H15 59°,0.000
2,N7-C8-C9-N10 33°; C8-C9-N10-H15 -52°,0.008
3,N7-C8-C9-N10 -153°; C8-C9-N10-H15 -170°,0.032
4,N7-C8-C9-N10 -34°; C8-C9-N10-H15 173°,0.033

C#CCC(=O)NCOC(C)=O:

conformer,shape,energy above the lowest (eV)
1,C2-C3-C4-O5 175°; C3-C4-N6-C7 177°; C4-N6-C7-O8 -94°; N6-C7-O8-C9 -69°; C7-O8-C9-C10 180°,0.000
2,C2-C3-C4-O5 180°; C3-C4-N6-C7 176°; C4-N6-C7-O8 -86°; N6-C7-O8-C9 177°; C7-O8-C9-C10 -177°,0.111
3,C2-C3-C4-O5 -177°; C3-C4-N6-C7 -176°; C4-N6-C7-O8 87°; N6-C7-O8-C9 -179°; C7-O8-C9-C10 178°,0.112

C[C@H](CCS)C(=O)O:

conformer,shape,energy above the lowest (eV)
1,C1-C2-C3-C4 174°; C2-C3-C4-S5 -63°; C3-C4-S5-H17 -64°; C1-C2-C6-O7 101°; C2-C6-O8-H18 177°,0.000
2,C1-C2-C3-C4 -177°; C2-C3-C4-S5 -59°; C3-C4-S5-H17 77°; C1-C2-C6-O7 -135°; C2-C6-O8-H18 178°,0.006
3,C1-C2-C3-C4 173°; C2-C3-C4-S5 -177°; C3-C4-S5-H17 -65°; C1-C2-C6-O7 99°; C2-C6-O8-H18 177°,0.013
4,C1-C2-C3-C4 176°; C2-C3-C4-S5 -179°; C3-C4-S5-H17 64°; C1-C2-C6-O7 97°; C2-C6-O8-H18 177°,0.024
5,C1-C2-C3-C4 60°; C2-C3-C4-S5 58°; C3-C4-S5-H17 60°; C1-C2-C6-O7 17°; C2-C6-O8-H18 -178°,0.033

CN(C)[C@H]1CCC[C@H](C#C[C@H]2CC[C@@H](C=O)N2)[C@H]1Oc1cnn[nH]1:

conformer,shape,energy above the lowest (eV)
1,C1-N2-C4-C5 164°; C13-C14-C15-O16 -25°; C8-C18-O19-C20 -84°; C18-O19-C20-C21 -7°; N2 on C4 equatorial; C9 on C8 axial; O19 on C18 axial,0.000
2,C1-N2-C4-C5 -44°; C13-C14-C15-O16 -27°; C8-C18-O19-C20 -81°; C18-O19-C20-C21 -13°; N2 on C4 equatorial; C9 on C8 axial; O19 on C18 axial,0.017
3,C1-N2-C4-C5 -32°; C13-C14-C15-O16 -24°; C8-C18-O19-C20 -134°; C18-O19-C20-C21 142°; N2 on C4 equatorial; C9 on C8 axial; O19 on C18 axial; hydrogen bond N24-H···N2 2.08 Å,0.032
4,C1-N2-C4-C5 169°; C13-C14-C15-O16 113°; C8-C18-O19-C20 -81°; C18-O19-C20-C21 0°; N2 on C4 equatorial; C9 on C8 axial; O19 on C18 axial; hydrogen bond N17-H···O16 2.21 Å,0.062

CN(C)[C@H]1CCC[C@@H](C#C[C@H]2CC[C@H](C=O)N2)[C@H]1Oc1cnn[nH]1:

conformer,shape,energy above the lowest (eV)
1,C1-N2-C4-C5 174°; C13-C14-C15-O16 -114°; C8-C18-O19-C20 -131°; C18-O19-C20-C21 -110°; N2 on C4 equatorial; C9 on C8 equatorial; O19 on C18 axial; hydrogen bond N24-H···N17 1.95 Å,0.000
2,C1-N2-C4-C5 160°; C13-C14-C15-O16 -121°; C8-C18-O19-C20 -135°; C18-O19-C20-C21 116°; N2 on C4 equatorial; C9 on C8 equatorial; O19 on C18 axial; hydrogen bond N24-H···N2 2.08 Å,0.233
3,C1-N2-C4-C5 53°; C13-C14-C15-O16 -112°; C8-C18-O19-C20 -129°; C18-O19-C20-C21 -88°; hydrogen bond N17-H···O16 2.22 Å; hydrogen bond N24-H···N17 1.90 Å,0.280
4,C1-N2-C4-C5 169°; C13-C14-C15-O16 -121°; C8-C18-O19-C20 -124°; C18-O19-C20-C21 -101°; N2 on C4 equatorial; C9 on C8 equatorial; O19 on C18 axial,0.324
5,C1-N2-C4-C5 -178°; C13-C14-C15-O16 17°; C8-C18-O19-C20 -106°; C18-O19-C20-C21 12°; N2 on C4 equatorial; C9 on C8 equatorial; O19 on C18 axial,0.456